**Bonds broken and formed (calculated, gas phase, 298.15 K, bond dissociation enthalpies in kJ/mol, ±2 kJ/mol)**

CC(=O)Nc1cnc(S(C)(=O)=O)nc1 + OO (hydrogen peroxide) -> CC(=O)NO + CS(=O)(=O)c1ncc(O)cn1: ΔH -88.2 kJ/mol
  broken: N-C in CC(=O)Nc1cnc(S(C)(=O)=O)nc1 466.1, O-O in OO (hydrogen peroxide) 209.5
  formed: N-O in CC(=O)NO 294.1, C-O in CS(=O)(=O)c1ncc(O)cn1 469.7

NC(=O)c1ccc(C(=O)O)nn1 + [H][H] (hydrogen) -> O=Cc1ccc(C(=O)O)nn1 + N (ammonia): ΔH 38.5 kJ/mol
  broken: C-N in NC(=O)c1ccc(C(=O)O)nn1 446.6, H-H in [H][H] (hydrogen) 435.4
  formed: C-H in O=Cc1ccc(C(=O)O)nn1 394.9, N-H in N (ammonia) 448.6

CS(=O)(=O)CC(=O)Cl + OO (hydrogen peroxide) -> CS(=O)(=O)CO + O=C(O)Cl: ΔH -277.6 kJ/mol
  broken: C-C in CS(=O)(=O)CC(=O)Cl 350.9, O-O in OO (hydrogen peroxide) 209.5
  formed: C-O in CS(=O)(=O)CO 406.3, C-O in O=C(O)Cl 431.7